# Calculated bonds broken and formed (isolated molecules, 298.15 K, bond dissociation enthalpies in kcal/mol, from a machine-learned potential, ±0.4 kcal/mol)

C=C(C)CBr + F (hydrogen fluoride) -> C=C(C)F + CBr (bromomethane): ΔH 9.7 kcal/mol
  broken: C-C in C=C(C)CBr 98.8, F-H in F (hydrogen fluoride) 136.3
  formed: C-F in C=C(C)F 124.8, C-H in CBr (bromomethane) 100.6

CC(C)(C)CBr + O (water) -> CC(C)(O)CBr + C (methane): ΔH 4.6 kcal/mol
  broken: C-C in CC(C)(C)CBr 83.1, O-H in O (water) 118.6
  formed: C-O in CC(C)(O)CBr 92.4, C-H in C (methane) 104.7